Computed positions (Å) and forces (meV/Å, ±9), distorted molecules. Atoms in the order of the SMILES, hydrogens last

# COCC(=O)/N=C\c1ccc(C(F)(F)F)cc1

Energy above the relaxed shape: 685 meV

atom x y z Fx Fy Fz
C1 -0.416 4.650 0.096 -1871 85 1531
O2 -0.926 3.319 -0.065 236 639 -592
C3 -0.493 2.442 0.892 854 307 1306
C4 0.984 2.037 0.758 -1322 -680 -200
O5 1.689 2.429 -0.118 1010 749 -982
N6 1.411 1.179 1.737 178 71 1188
C7 1.311 -0.084 1.777 346 584 -458
C8 0.804 -0.943 0.728 -1305 -2367 -254
C9 0.597 -0.613 -0.627 1359 1321 841
C10 0.086 -1.491 -1.520 -1537 -2491 -256
C11 -0.387 -2.791 -1.111 1482 2787 2042
C12 -0.995 -3.756 -1.980 1997 301 -4749
F13 -0.143 -4.758 -2.265 283 -326 322
F14 -1.236 -3.207 -3.257 -132 -249 1553
F15 -2.063 -4.277 -1.565 -2784 -1030 1168
C16 -0.222 -3.148 0.226 406 675 708
C17 0.387 -2.243 1.134 -186 10 62
H18 -0.912 5.236 -0.689 584 -106 307
H19 0.651 4.712 0.128 673 -135 -598
H20 -0.752 5.032 1.118 152 -289 -1163
H21 -0.575 2.852 1.916 -202 24 -170
H22 -1.099 1.550 0.872 -208 -383 -183
H23 1.666 -0.596 2.659 32 -26 275
H24 0.976 0.343 -0.985 -272 -217 17
H25 -0.066 -1.225 -2.542 104 227 -460
H26 -0.564 -4.107 0.613 71 200 -240
H27 0.469 -2.548 2.204 54 320 -1017

# C1COOC1

Energy above the relaxed shape: 90 meV

atom x y z Fx Fy Fz
C1 0.780 -0.126 0.164 -167 1083 -993
C2 -0.006 -0.218 -1.187 740 570 821
O3 -1.220 0.439 -0.916 -685 177 218
O4 -1.553 -0.019 0.458 204 1 -814
C5 -0.344 0.283 1.131 261 -1340 -385
H6 1.247 -1.066 0.388 183 -302 253
H7 1.533 0.677 0.097 -186 -473 152
H8 -0.183 -1.241 -1.443 -152 -733 -255
H9 0.474 0.308 -2.030 -277 -140 462
H10 -0.327 1.320 1.347 172 1002 366
H11 -0.338 -0.335 2.024 -94 153 174